## Electron affinities of radicals, computed (isolated molecules, 298.15 K, from a machine-learned potential, ±0.02 eV)

{"radical": "CS[CH]C(=O)c1cccc(N)c1", "anion": "CS[CH-]C(=O)c1cccc(N)c1", "electron_affinity_ev": 1.966}
{"radical": "CSCC(=O)c1cccc([NH])c1", "anion": "CSCC(=O)c1cccc([NH-])c1", "electron_affinity_ev": 2.026}
{"radical": "[NH]c1ccc(C=Cc2ccc(F)cc2)cc1", "anion": "[NH-]c1ccc(C=Cc2ccc(F)cc2)cc1", "electron_affinity_ev": 2.089}